Calculated reaction energies (isolated molecules, 298.15 K, ±0.6 kcal/mol):

reaction: type; reaction enthalpy (kcal/mol); ΔG (kcal/mol); log10 K
- O=CC1CC(=O)N(Cc2ccccc2)C1 + [H][H] ⇌ O=C1CC(CO)CN1Cc1ccccc1: hydrogenation of the C=O bond; -18.3; -9.4; 6.9
- O=CC1CC(=O)N(Cc2ccccc2)C1 + NO ⇌ O=C1CC(C=NO)CN1Cc1ccccc1 + O: oxime formation; -13.2; -11.7; 8.5
- O=CC1CC(=O)N(Cl)C1 + CO ⇌ COC(O)C1CC(=O)N(Cl)C1: addition of methanol to the carbonyl group; -14.1; -1.3; 1.0
- O=CC1CC(=O)N(Cl)C1 + O ⇌ O=C1CC(C(O)O)CN1Cl: hydration of the carbonyl group; -9.2; 2.8; -2.1
- O=CC1CC(=O)N(F)C1 + OO ⇌ O=C(O)C1CC(=O)N(F)C1 + O: oxidation of the C(=O)-H group with hydrogen peroxide; -88.7; -87.2; 63.9
- O=CC1CC(=O)N(F)C1 + ClCl ⇌ O=CC1(Cl)CC(=O)N(F)C1 + Cl: chlorination of a saturated carbon; -27.1; -26.7; 19.5
- O=CC1CC(=O)N(O)C1 + O ⇌ O=C1CC(C(O)O)CN1O: hydration of the carbonyl group; -9.1; 2.9; -2.1
- O=CC1CC(=O)N(O)C1 + C#N ⇌ N#CC(O)C1CC(=O)N(O)C1: addition of hydrogen cyanide to the carbonyl group; -13.8; -2.7; 2.0
- O=CC1CC(=O)N(S)C1 + C ⇌ C=O + CC1CC(=O)N(S)C1: exchange of groups with methane; 8.5; 7.5; -5.5
- O=CC1CC(=O)N(S)C1 + ClCl ⇌ O=CC1CN(S)C(=O)C1Cl + Cl: chlorination of a saturated carbon; -25.8; -25.2; 18.5
- O=CC1CC(=O)N([N+](=O)[O-])C1 + C#N ⇌ N#CC(O)C1CC(=O)N([N+](=O)[O-])C1: addition of hydrogen cyanide to the carbonyl group; -13.7; -2.5; 1.9
- O=CC1CC(=O)N([N+](=O)[O-])C1 + ClCl ⇌ O=CC1CN([N+](=O)[O-])C(=O)C1Cl + Cl: chlorination of a saturated carbon; -24.7; -24.1; 17.7
- O=CC1CC(=O)N(c2ccccc2)C1 + O[N+](=O)[O-] ⇌ O=CC1CC(=O)N(c2ccccc2[N+](=O)[O-])C1 + O: nitration of the aromatic ring with nitric acid; -25.7; -24.1; 17.6
- O=CC1CC(=O)N(c2ccccc2)C1 + NO ⇌ O=C1CC(C=NO)CN1c1ccccc1 + O: oxime formation; -13.6; -12.1; 8.9
- O=CN1CC(C(F)(F)F)CC1=O + ClCl ⇌ O=CN1CC(C(F)(F)F)C(Cl)C1=O + Cl: chlorination of a saturated carbon; -24.1; -23.4; 17.2
- O=CN1CC(C(F)(F)F)CC1=O + C ⇌ CC1CC(=O)N(C=O)C1 + FC(F)F: exchange of groups with methane; 6.6; 4.9; -3.6
- O=CN1CC(CO)CC1=O + C ⇌ CC1CC(=O)N(C=O)C1 + CO: exchange of groups with methane; 5.4; 3.6; -2.6
- O=CN1CC(CO)CC1=O ⇌ O=CC1CC(=O)N(C=O)C1 + [H][H]: loss of hydrogen from the alcohol; 19.0; 10.3; -7.6
- O=CN1CC(S)CC1=O + ClCl ⇌ O=CN1C(=O)CC(S)C1Cl + Cl: chlorination of a saturated carbon; -30.2; -29.5; 21.6
- O=CN1CC(S)CC1=O + OO ⇌ O=C(O)N1CC(S)CC1=O + O: oxidation of the C(=O)-H group with hydrogen peroxide; -85.0; -83.1; 60.9
- O=CN1CC([N+](=O)[O-])CC1=O + 3 [H][H] ⇌ NC1CC(=O)N(C=O)C1 + 2 O: reduction of the nitro group with hydrogen; -107.2; -103.7; 76.0
- O=CN1CC([N+](=O)[O-])CC1=O + ClCl ⇌ O=CN1CC([N+](=O)[O-])C(Cl)C1=O + Cl: chlorination of a saturated carbon; -23.9; -23.2; 17.0
- C=C(C)C1=CC(=O)OC1=O + ClCl ⇌ C=C(CCl)C1=CC(=O)OC1=O + Cl: chlorination of a saturated carbon; -25.9; -25.2; 18.4
- C=C(C)C1=CC(=O)OC1=O + [H][H] ⇌ CC(C)C1=CC(=O)OC1=O: hydrogenation of the C=C bond; -27.0; -18.4; 13.5